**Conformers (calculated, gas phase, atoms numbered as in the SMILES, hydrogens last, machine-learned potential, ±0.4 kJ/mol)**

C#CC/C=C\C(=O)CC=O

{"conformer": "1", "shape": "C2-C3-C4-C5 174°; C4-C5-C6-O7 5°; C5-C6-C8-C9 -113°; C6-C8-C9-O10 131°", "energy_above_the_lowest_kj_per_mol": 0.0}
{"conformer": "2", "shape": "C2-C3-C4-C5 176°; C4-C5-C6-O7 3°; C5-C6-C8-C9 -177°; C6-C8-C9-O10 -130°", "energy_above_the_lowest_kj_per_mol": 0.4}
{"conformer": "3", "shape": "C2-C3-C4-C5 175°; C4-C5-C6-O7 3°; C5-C6-C8-C9 180°; C6-C8-C9-O10 129°", "energy_above_the_lowest_kj_per_mol": 0.4}
{"conformer": "4", "shape": "C2-C3-C4-C5 165°; C4-C5-C6-O7 10°; C5-C6-C8-C9 -68°; C6-C8-C9-O10 5°", "energy_above_the_lowest_kj_per_mol": 1.8}
{"conformer": "5", "shape": "C2-C3-C4-C5 173°; C4-C5-C6-O7 5°; C5-C6-C8-C9 -66°; C6-C8-C9-O10 3°", "energy_above_the_lowest_kj_per_mol": 1.8}

C#CC/C=C\C(=O)CCC

{"conformer": "1", "shape": "C2-C3-C4-C5 171°; C4-C5-C6-O7 6°; C5-C6-C8-C9 180°; C6-C8-C9-C10 -179°", "energy_above_the_lowest_kj_per_mol": 0.0}
{"conformer": "2", "shape": "C2-C3-C4-C5 177°; C4-C5-C6-O7 3°; C5-C6-C8-C9 173°; C6-C8-C9-C10 -72°", "energy_above_the_lowest_kj_per_mol": 0.0}
{"conformer": "3", "shape": "C2-C3-C4-C5 153°; C4-C5-C6-O7 14°; C5-C6-C8-C9 178°; C6-C8-C9-C10 -180°", "energy_above_the_lowest_kj_per_mol": 0.4}
{"conformer": "4", "shape": "C2-C3-C4-C5 -153°; C4-C5-C6-O7 -17°; C5-C6-C8-C9 -171°; C6-C8-C9-C10 71°", "energy_above_the_lowest_kj_per_mol": 0.4}
{"conformer": "5", "shape": "C2-C3-C4-C5 -151°; C4-C5-C6-O7 -15°; C5-C6-C8-C9 175°; C6-C8-C9-C10 -72°", "energy_above_the_lowest_kj_per_mol": 0.6}

C#CC/C=C\C(=O)CCN

{"conformer": "1", "shape": "C2-C3-C4-C5 -179°; C4-C5-C6-O7 -1°; C5-C6-C8-C9 177°; C6-C8-C9-N10 -66°; C8-C9-N10-H20 -169°", "energy_above_the_lowest_kj_per_mol": 0.0}
{"conformer": "2", "shape": "C2-C3-C4-C5 -172°; C4-C5-C6-O7 -4°; C5-C6-C8-C9 180°; C6-C8-C9-N10 -67°; C8-C9-N10-H20 73°", "energy_above_the_lowest_kj_per_mol": 0.1}
{"conformer": "3", "shape": "C2-C3-C4-C5 172°; C4-C5-C6-O7 5°; C5-C6-C8-C9 178°; C6-C8-C9-N10 176°; C8-C9-N10-H20 67°", "energy_above_the_lowest_kj_per_mol": 6.8}

C#CC/C=C/C(=O)CF

{"conformer": "1", "shape": "C2-C3-C4-C5 0°; C4-C5-C6-O7 0°; C5-C6-C8-F9 1°", "energy_above_the_lowest_kj_per_mol": 0.0}
{"conformer": "2", "shape": "C2-C3-C4-C5 -123°; C4-C5-C6-O7 5°; C5-C6-C8-F9 -1°", "energy_above_the_lowest_kj_per_mol": 4.3}
{"conformer": "3", "shape": "C2-C3-C4-C5 0°; C4-C5-C6-O7 0°; C5-C6-C8-F9 -180°", "energy_above_the_lowest_kj_per_mol": 5.6}
{"conformer": "4", "shape": "C2-C3-C4-C5 -1°; C4-C5-C6-O7 167°; C5-C6-C8-F9 -36°", "energy_above_the_lowest_kj_per_mol": 5.7}
{"conformer": "5", "shape": "C2-C3-C4-C5 0°; C4-C5-C6-O7 180°; C5-C6-C8-F9 180°", "energy_above_the_lowest_kj_per_mol": 9.7}